# Geometry (computed, gas phase, Å, at the energy minimum)

## COC(=O)c1cccc(CCC(N)=O)c1, C11H13NO3

28
C11H13NO3
H -4.71 -2.39 -1.00
H -0.41 0.50 3.26
O -3.62 -0.97 0.05
C -4.77 -1.34 -0.72
C -2.45 -1.13 -0.60
N 2.42 2.96 -0.61
C 2.83 0.60 -1.05
H 1.82 2.96 -1.41
C -1.29 -0.73 0.24
H 1.84 0.25 2.26
H -4.83 -0.74 -1.63
H 2.07 0.77 -1.81
H 0.06 -1.27 -1.32
C -1.43 -0.23 1.53
C 2.99 1.81 -0.15
C 2.48 -0.64 -0.22
H 3.78 0.46 -1.55
H 2.52 -1.52 -0.87
C -0.30 0.12 2.26
H -2.42 -0.12 1.95
C 1.12 -0.53 0.40
C 0.96 -0.03 1.70
H 2.48 3.78 -0.03
H -5.62 -1.16 -0.08
H 3.24 -0.76 0.55
O 3.61 1.77 0.90
O -2.37 -1.54 -1.73
C -0.02 -0.87 -0.32

Rotational constants (GHz): 1.309, 0.282, 0.267

## COC(=O)c1cccc(CCC=O)c1, C11H12O3

26
C11H12O3
H -1.28 -1.36 2.34
H 1.54 0.64 -0.16
H 0.21 1.86 -2.33
C 0.12 1.07 -3.09
H 0.69 1.42 -3.95
O 1.81 1.10 2.26
C 0.69 -0.02 -0.08
C -0.97 -1.45 -1.04
H -2.31 -2.40 0.34
H -1.78 2.00 -3.76
C -1.47 -1.73 0.23
H 0.88 1.71 4.59
C -0.89 -1.15 1.35
H -1.44 -1.89 -1.91
C 0.86 0.35 2.35
H 1.96 0.31 4.74
H 0.38 -1.05 -3.28
C 0.19 -0.29 1.20
C 0.65 -0.26 -2.57
H 1.74 -0.21 -2.53
H 0.36 0.27 5.52
O -1.96 0.01 -3.67
C -1.32 1.03 -3.54
C 0.92 0.62 4.67
O 0.30 0.02 3.53
C 0.11 -0.60 -1.21

Rotational constants (GHz): 1.599, 0.332, 0.297

## COC(=O)c1cccc(CCCO)c1, C11H14O3

28
C11H14O3
C -0.26 1.45 0.73
H 1.38 4.19 -1.70
C -2.01 0.41 2.00
H 1.37 -2.20 0.44
H 0.28 -2.93 1.61
C 0.32 0.20 0.49
C -0.41 -3.03 -0.43
C -0.36 -2.27 -1.74
C -1.43 -0.84 1.76
C 0.34 2.71 0.20
H -2.91 0.48 2.59
C -1.43 1.55 1.48
C -0.27 -0.95 1.00
H 1.22 0.13 -0.10
H -1.85 2.53 1.65
H -1.89 -1.73 2.16
H 2.35 4.33 -0.23
H 1.05 -1.59 -2.90
C 0.33 -2.31 0.71
H -0.84 -1.30 -1.62
H 2.93 3.33 -1.59
H -0.90 -2.83 -2.51
C 2.06 3.67 -1.04
H -1.45 -3.18 -0.16
H 0.05 -4.01 -0.58
O 1.45 2.48 -0.52
O 1.01 -2.11 -2.10
O -0.11 3.81 0.39

Rotational constants (GHz): 0.962, 0.445, 0.328